# Computed vibrations (gas phase, harmonic)

## CC(=O)C[C@H]1CC[C@@H](P(C)C)C1=O, C10H17O2P

Frequencies (harmonic, cm-1): 25, 35, 47, 69, 98, 116, 149, 168, 186, 202, 214, 231, 257, 281, 302, 326, 382, 469, 515, 549, 600, 620, 638, 692, 722, 731, 810, 817, 834, 858, 879, 888, 918, 941, 966, 970, 974, 1011, 1037, 1075, 1112, 1157, 1163, 1190, 1195, 1212, 1258, 1265, 1292, 1317, 1324, 1332, 1344, 1359, 1392, 1411, 1457, 1465, 1466, 1475, 1475, 1481, 1486, 1499, 1510, 1771, 1777, 3019, 3026, 3027, 3029, 3042, 3045, 3048, 3061, 3068, 3104, 3114, 3115, 3115, 3129, 3133, 3146, 3164
Zero-point energy: 158.9 kcal/mol
Entropy at 298.15 K (vibrations below 60 cm^-1 counted as 60): 522.2 J/(mol K)
Rotational constants (GHz): 1.454, 0.352, 0.325

## CC(=O)C[C@H]1CC[C@H]([S@](C)=O)C1=O, C9H14O3S

Frequencies (harmonic, cm-1): 33, 38, 69, 95, 107, 122, 144, 199, 228, 241, 244, 266, 312, 326, 373, 413, 458, 492, 527, 563, 635, 692, 708, 757, 792, 809, 858, 890, 932, 962, 966, 979, 985, 1005, 1041, 1066, 1106, 1128, 1138, 1165, 1178, 1204, 1232, 1251, 1298, 1302, 1329, 1330, 1351, 1369, 1385, 1406, 1446, 1465, 1470, 1474, 1486, 1497, 1508, 1769, 1786, 3020, 3038, 3040, 3043, 3047, 3062, 3071, 3081, 3117, 3122, 3145, 3152, 3164, 3166
Zero-point energy: 138.2 kcal/mol
Entropy at 298.15 K (vibrations below 60 cm^-1 counted as 60): 498.3 J/(mol K)
Rotational constants (GHz): 1.498, 0.408, 0.370